## Calculated bonds broken and formed (isolated molecules, 298.15 K, bond dissociation enthalpies in kJ/mol, from a machine-learned potential, ±2 kJ/mol)

CCCNC(=O)CF + OO -> O=C(O)CF + CCCNO: ΔH -87.4 kJ/mol
  broken: C-N in CCCNC(=O)CF 420.2, O-O in OO 209.5
  formed: C-O in O=C(O)CF 454.3, N-O in CCCNO 262.8

Nc1ccncc1Cl + BrBr -> Clc1cnccc1Br + NBr: ΔH 92.2 kJ/mol
  broken: C-N in Nc1ccncc1Cl 457.1, Br-Br in BrBr 192.5
  formed: C-Br in Clc1cnccc1Br 339.6, N-Br in NBr 217.8